Calculated electron affinities of radicals (isolated molecules, 298.15 K, ±1.8 kJ/mol)

radical: anion, electron affinity (kJ/mol)
Fc1ccc([S])[nH]1: Fc1ccc([S-])[nH]1, 192.2
FC1=CC=C(S)[N]1: Fc1ccc(S)[n-]1, 219.7
ClC1=CC=C(Cl)[N]1: Clc1ccc(Cl)[n-]1, 258.5
FC(F)(F)C1=CC=C(c2ccccc2)[N]1: FC(F)(F)c1ccc(-c2ccccc2)[n-]1, 283.9
FC1=CC=C(C(F)(F)F)[N]1: Fc1ccc(C(F)(F)F)[n-]1, 287.6